**Computed bond strengths (isolated molecules, 298.15 K, ±0.5 kcal/mol)**

COC(=O)c1nc(Br)cs1:

bond: radicals formed, bond dissociation enthalpy (kcal/mol)
C-Br: COC(=O)c1n[c]cs1 + [Br], 81.8
C-O: [CH3] + [O]C(=O)c1nc(Br)cs1, 90.1
C-H: [CH2]OC(=O)c1nc(Br)cs1 + [H], 99.6
C-O: C[O] + O=[C]c1nc(Br)cs1, 100.4
C-C: CO[C]=O + Brc1cs[c]n1, 104.4
C-H: COC(=O)c1nc(Br)[c]s1 + [H], 119.8

COC(=O)c1nc(C(=O)O)cs1:

C-O: [CH3] + [O]C(=O)c1nc(C(=O)O)cs1, 90.9
C-H: [CH2]OC(=O)c1nc(C(=O)O)cs1 + [H], 99.8
C-O: C[O] + O=[C]c1nc(C(=O)O)cs1, 101.0
C-C: CO[C]=O + O=C(O)c1cs[c]n1, 104.9
C-C: COC(=O)c1n[c]cs1 + O=[C]O, 107.7
C-O: COC(=O)c1nc([C]=O)cs1 + [OH], 110.9
O-H: COC(=O)c1nc(C([O])=O)cs1 + [H], 111.7
C-H: COC(=O)c1nc(C(=O)O)[c]s1 + [H], 120.8

COC(=O)c1nc(C(C)(C)C)cs1:

C-C: COC(=O)c1nc([C](C)C)cs1 + [CH3], 78.0
C-O: [CH3] + CC(C)(C)c1csc(C([O])=O)n1, 88.9
C-H: [CH2]OC(=O)c1nc(C(C)(C)C)cs1 + [H], 99.3
C-O: C[O] + CC(C)(C)c1csc([C]=O)n1, 99.8
C-H: [CH2]C(C)(C)c1csc(C(=O)OC)n1 + [H], 102.8
C-C: CO[C]=O + CC(C)(C)c1cs[c]n1, 103.5
C-C: COC(=O)c1n[c]cs1 + C[C](C)C, 104.5
C-H: COC(=O)c1nc(C(C)(C)C)[c]s1 + [H], 117.8

COC(=O)c1nc(C(C)=O)cs1:

C-C: COC(=O)c1nc([C]=O)cs1 + [CH3], 88.6
C-O: [CH3] + CC(=O)c1csc(C([O])=O)n1, 89.9
C-H: [CH2]C(=O)c1csc(C(=O)OC)n1 + [H], 95.6
C-H: [CH2]OC(=O)c1nc(C(C)=O)cs1 + [H], 99.6
C-O: C[O] + CC(=O)c1csc([C]=O)n1, 100.3
C-C: COC(=O)c1n[c]cs1 + C[C]=O, 101.0
C-C: CO[C]=O + CC(=O)c1cs[c]n1, 104.0
C-H: COC(=O)c1nc(C(C)=O)[c]s1 + [H], 120.0